## Computed electron affinities of radicals (isolated molecules, 298.15 K, machine-learned potential, ±0.5 kcal/mol)

| radical | anion | electron affinity (kcal/mol) |
| --- | --- | --- |
| [CH2]C(=O)OCC(S)Br | [CH2-]C(=O)OCC(S)Br | 50.4 |